# Conformers, computed (isolated molecules, atoms numbered as in the SMILES, hydrogens last, ±0.1 kcal/mol)

## COC(=O)c1cc(/C=N\O)ccc1CO

conformer	shape	relative energy (kcal/mol)
1	C1-O2-C3-O4 -1°; O2-C3-C5-C6 -18°; C6-C7-C8-N9 180°; C8-N9-O10-H21 180°; C12-C13-C14-O15 -107°; hydrogen bond O15-H···O4 1.97 Å	0.00
2	C1-O2-C3-O4 2°; O2-C3-C5-C6 21°; C6-C7-C8-N9 -1°; C8-N9-O10-H21 180°; C12-C13-C14-O15 105°; hydrogen bond O15-H···O4 1.97 Å	0.14
3	C1-O2-C3-O4 -1°; O2-C3-C5-C6 -3°; C6-C7-C8-N9 -179°; C8-N9-O10-H21 180°; C12-C13-C14-O15 1°	2.12
4	C1-O2-C3-O4 1°; O2-C3-C5-C6 6°; C6-C7-C8-N9 -2°; C8-N9-O10-H21 -180°; C12-C13-C14-O15 -3°	2.28

## CC#C/C(O)=C/C(=O)CSC

conformer	shape	relative energy (kcal/mol)
1	C3-C4-O5-H15 -180°; C4-C6-C7-O8 -1°; C6-C7-C9-S10 77°; C7-C9-S10-C11 66°; hydrogen bond O5-H···O8 1.67 Å	0.00
2	C3-C4-O5-H15 180°; C4-C6-C7-O8 -1°; C6-C7-C9-S10 79°; C7-C9-S10-C11 65°; hydrogen bond O5-H···O8 1.67 Å	0.00
3	C3-C4-O5-H15 180°; C4-C6-C7-O8 1°; C6-C7-C9-S10 93°; C7-C9-S10-C11 -74°; hydrogen bond O5-H···O8 1.64 Å	1.94
4	C3-C4-O5-H15 179°; C4-C6-C7-O8 0°; C6-C7-C9-S10 -166°; C7-C9-S10-C11 -71°; hydrogen bond O5-H···O8 1.66 Å	2.15
5	C3-C4-O5-H15 -180°; C4-C6-C7-O8 0°; C6-C7-C9-S10 59°; C7-C9-S10-C11 -177°; hydrogen bond O5-H···O8 1.66 Å	2.50

## N/C=C\CCl

conformer	shape	relative energy (kcal/mol)
1	H6-N1-C2-C3 -163°; C2-C3-C4-Cl5 70°	0.00
2	H6-N1-C2-C3 152°; C2-C3-C4-Cl5 74°	1.13

## CCOc1nc(C#N)co1

conformer	shape	relative energy (kcal/mol)
1	C1-C2-O3-C4 180°; C2-O3-C4-N5 0°	0.00
2	C1-C2-O3-C4 80°; C2-O3-C4-N5 2°	0.21
3	C1-C2-O3-C4 -180°; C2-O3-C4-N5 179°	3.60
4	C1-C2-O3-C4 75°; C2-O3-C4-N5 -169°	4.02

## NC(=O)C/C=C/c1cccc(C2CC2)c1

conformer	shape	relative energy (kcal/mol)
1	H16-N1-C2-O3 -179°; N1-C2-C4-C5 -30°; C2-C4-C5-C6 110°; C5-C6-C7-C8 -172°; C10-C11-C12-C13 142°	0.00
2	H16-N1-C2-O3 4°; N1-C2-C4-C5 -28°; C2-C4-C5-C6 110°; C5-C6-C7-C8 -170°; C10-C11-C12-C13 154°	0.04
3	H16-N1-C2-O3 -179°; N1-C2-C4-C5 -29°; C2-C4-C5-C6 110°; C5-C6-C7-C8 168°; C10-C11-C12-C13 120°	0.07
4	H16-N1-C2-O3 3°; N1-C2-C4-C5 -28°; C2-C4-C5-C6 110°; C5-C6-C7-C8 15°; C10-C11-C12-C13 126°	0.11
5	H16-N1-C2-O3 171°; N1-C2-C4-C5 129°; C2-C4-C5-C6 -131°; C5-C6-C7-C8 -18°; C10-C11-C12-C13 123°	1.17

## NC(=O)C/C=C\c1cccc(C2CC2)c1

conformer	shape	relative energy (kcal/mol)
1	H16-N1-C2-O3 179°; N1-C2-C4-C5 -12°; C2-C4-C5-C6 100°; C5-C6-C7-C8 144°; C10-C11-C12-C13 46°	0.00
2	H16-N1-C2-O3 -168°; N1-C2-C4-C5 -79°; C2-C4-C5-C6 97°; C5-C6-C7-C8 -120°; C10-C11-C12-C13 -35°	0.05
3	H16-N1-C2-O3 -176°; N1-C2-C4-C5 -126°; C2-C4-C5-C6 112°; C5-C6-C7-C8 135°; C10-C11-C12-C13 81°	0.93
4	H16-N1-C2-O3 -167°; N1-C2-C4-C5 -79°; C2-C4-C5-C6 100°; C5-C6-C7-C8 55°; C10-C11-C12-C13 -122°	1.21